Calculated bond lengths and angles (isolated molecules, atoms numbered as in the SMILES, hydrogens last):

CC(=O)CC[C@@H](C(=O)O)c1ccc(C)cc1

bond     length (Å)
C1-C2    1.506
C2=O3    1.213
C2-C4    1.512
C4-C5    1.519
C5-C6    1.533
C6-C7    1.510
C7=O8    1.205
C7-O9    1.347
C6-C10   1.515
C10:C11  1.391
C11:C12  1.392
C12:C13  1.392
C13-C14  1.502
C13:C15  1.396
C15:C16  1.388
C16:C10  1.396

angle        value (degrees)
C1-C2-O3     121.8
C1-C2-C4     116.1
O3-C2-C4     122.1
C2-C4-C5     114.5
C4-C5-C6     113.1
C5-C6-C7     110.1
C5-C6-C10    112.2
C7-C6-C10    108.9
C6-C7-O8     125.7
C6-C7-O9     111.8
O8-C7-O9     122.4
C6-C10-C11   120.4
C6-C10-C16   120.9
C11-C10-C16  118.6

NCc1nnoc1/C=N/O

bond    length (Å)
N1-C2   1.459
C2-C3   1.494
C3:N4   1.377
N4:N5   1.257
N5:O6   1.424
O6:C7   1.338
C7-C8   1.446
C8=N9   1.280
N9-O10  1.386
C7:C3   1.363

angle      value (degrees)
N1-C2-C3   115.5
C2-C3-N4   123.1
C2-C3-C7   131.2
N4-C3-C7   105.7
C3-N4-N5   111.3
N4-N5-O6   108.0
N5-O6-C7   106.0
O6-C7-C8   117.4
O6-C7-C3   109.0
C8-C7-C3   133.6
C7-C8-N9   118.3
C8-N9-O10  110.5

NCc1nnoc1/C=N\O

bond    length (Å)
N1-C2   1.459
C2-C3   1.495
C3:N4   1.382
N4:N5   1.255
N5:O6   1.413
O6:C7   1.346
C7-C8   1.457
C8=N9   1.279
N9-O10  1.391
C7:C3   1.362

angle      value (degrees)
N1-C2-C3   114.6
C2-C3-N4   120.2
C2-C3-C7   134.0
N4-C3-C7   105.8
C3-N4-N5   111.2
N4-N5-O6   108.2
N5-O6-C7   106.5
O6-C7-C8   114.1
O6-C7-C3   108.4
C8-C7-C3   137.4
C7-C8-N9   128.5
C8-N9-O10  112.5

CO[C@@]12CCC[C@]1(C(F)F)CCN(CCCc1cncnn1)C2

bond     length (Å)
C1-O2    1.414
O2-C3    1.431
C3-C4    1.534
C4-C5    1.542
C5-C6    1.539
C6-C7    1.536
C7-C8    1.515
C8-F9    1.365
C8-F10   1.367
C7-C11   1.536
C11-C12  1.522
C12-N13  1.456
N13-C14  1.454
C14-C15  1.535
C15-C16  1.524
C16-C17  1.505
C17:C18  1.404
C18:N19  1.318
N19:C20  1.342
C20:N21  1.324
N21:N22  1.337
N13-C23  1.455
C7-C3    1.545
N22:C17  1.327
C23-C3   1.525

angle      value (degrees)
C1-O2-C3   116.0
O2-C3-C4   110.7
O2-C3-C7   105.0
O2-C3-C23  110.9
C4-C3-C7   103.4
C4-C3-C23  113.2
C7-C3-C23  113.2
C3-C4-C5   106.5
C4-C5-C6   106.0
C5-C6-C7   105.2
C6-C7-C8   108.6
C6-C7-C11  110.5
C6-C7-C3   102.6
C8-C7-C11  111.9

O=CC/C(O)=C\Br

bond    length (Å)
O1=C2   1.211
C2-C3   1.504
C3-C4   1.497
C4-O5   1.363
C4=C6   1.334
C6-Br7  1.880

angle      value (degrees)
O1-C2-C3   124.8
C2-C3-C4   114.9
C3-C4-O5   116.8
C3-C4-C6   125.1
O5-C4-C6   117.9
C4-C6-Br7  123.5

N#Cc1cc(Cl)[nH]n1

bond    length (Å)
N1#C2   1.157
C2-C3   1.427
C3:C4   1.411
C4:C5   1.372
C5-Cl6  1.698
C5:N7   1.351
N7:N8   1.337
N8:C3   1.334

angle      value (degrees)
N1-C2-C3   177.7
C2-C3-C4   127.0
C2-C3-N8   120.4
C4-C3-N8   112.6
C3-C4-C5   103.3
C4-C5-Cl6  131.3
C4-C5-N7   107.4
Cl6-C5-N7  121.3
C5-N7-N8   112.9
N7-N8-C3   103.8